## Dissociation curves (computed, isolated molecules, molecules kept rigid in the shapes that they have in contact, zero with the same shapes far apart, ±0.4 kJ/mol)

### COC(=O)[P@@H]C and ethanol, CCO, O···H

distance (Å),interaction energy (kJ/mol)
1.60,-11.4
1.80,-25.8
2.00,-28.9
2.20,-27.2
2.40,-23.7
2.70,-18.1
3.00,-13.4
3.50,-8.0
4.00,-4.8
5.00,-2.0
6.00,-0.9
8.00,-0.3

### water, O and dimethyl sulfide, CSC, H···S

distance (Å),interaction energy (kJ/mol)
2.00,-8.5
2.20,-20.0
2.40,-22.6
2.60,-21.2
2.80,-18.3
3.10,-13.8
3.40,-10.0
3.90,-5.9
4.40,-3.6
5.40,-1.6
6.40,-0.8
8.40,-0.3

### benzonitrile, N#Cc1ccccc1 and chlorine, ClCl, N···Cl

distance (Å),interaction energy (kJ/mol)
2.56,-4.8
2.76,-11.2
2.96,-12.7
3.16,-11.9
3.36,-10.4
3.66,-7.9
3.96,-5.8
4.46,-3.5
4.96,-2.1
5.96,-0.7
6.96,-0.3
8.96,-0.1

### N=CCBr and water, O, N···H

distance (Å),interaction energy (kJ/mol)
1.58,-11.4
1.78,-27.4
1.98,-30.9
2.18,-28.9
2.38,-25.1
2.68,-18.9
2.98,-13.7
3.48,-8.0
3.98,-4.8
4.98,-2.0
5.98,-0.9
7.98,-0.4

### hydrogen cyanide, C#N and chlorobenzene, Clc1ccccc1, C···C

distance (Å),interaction energy (kJ/mol)
3.16,-8.2
3.36,-13.7
3.56,-15.0
3.76,-14.3
3.96,-12.7
4.26,-10.1
4.56,-7.8
5.06,-5.1
5.56,-3.3
6.56,-1.6
7.56,-0.9
9.56,-0.3

### CSCN=C=O and OC=O, O···H

distance (Å),interaction energy (kJ/mol)
1.51,-12.1
1.71,-33.0
1.91,-37.5
2.11,-35.2
2.31,-30.6
2.61,-23.5
2.91,-17.7
3.41,-11.2
3.91,-7.4
4.91,-3.7
5.91,-2.1
7.91,-0.9